## Enthalpies of homolysis (computed, gas phase, 298.15 K, ±2 kJ/mol)

### N#CN1CCC(S)CC1=O

bond  radicals formed                             enthalpy of homolysis (kJ/mol)
C-N   [C]#N + O=C1CC(S)CC[N]1                     480.7
C-H   N#CN1C[CH]C(S)CC1=O + [H] (hydrogen atom)   417.8
C-H   N#CN1[CH]CC(S)CC1=O + [H] (hydrogen atom)   395.1
C-H   N#CN1CC[C](S)CC1=O + [H] (hydrogen atom)    389.1
C-H   N#CN1CCC(S)[CH]C1=O + [H] (hydrogen atom)   386.9
S-H   N#CN1CCC([S])CC1=O + [H] (hydrogen atom)    368.4
C-S   N#CN1CC[CH]CC1=O + [SH] (sulfanyl radical)  305.1

### N#CN1CCC([N+](=O)[O-])CC1=O

bond  radicals formed                                       enthalpy of homolysis (kJ/mol)
C-N   [C]#N + O=C1CC([N+](=O)[O-])CC[N]1                    481.7
C-H   N#CN1C[CH]C([N+](=O)[O-])CC1=O + [H] (hydrogen atom)  426.2
C-H   N#CN1CCC([N+](=O)[O-])[CH]C1=O + [H] (hydrogen atom)  400.7
C-H   N#CN1[CH]CC([N+](=O)[O-])CC1=O + [H] (hydrogen atom)  397.0
C-H   N#CN1CC[C]([N+](=O)[O-])CC1=O + [H] (hydrogen atom)   396.0
C-N   N#CN1CC[CH]CC1=O + O=[N+][O-]                         246.9

### N#CN1CCCCC1=O

bond  radicals formed                         enthalpy of homolysis (kJ/mol)
C-N   [C]#N + O=C1CCCC[N]1                    482.0
C-H   N#CN1C[CH]CCC1=O + [H] (hydrogen atom)  417.7
C-H   N#CN1CC[CH]CC1=O + [H] (hydrogen atom)  413.8
C-H   N#CN1[CH]CCCC1=O + [H] (hydrogen atom)  395.1
C-H   N#CN1CCC[CH]C1=O + [H] (hydrogen atom)  388.5

### NC(=O)C1CCN(C(N)=O)C(=O)C1

bond  radicals formed                                      enthalpy of homolysis (kJ/mol)
N-H   [NH]C(=O)N1CCC(C(N)=O)CC1=O + [H] (hydrogen atom)    476.1
N-H   [NH]C(=O)C1CCN(C(N)=O)C(=O)C1 + [H] (hydrogen atom)  470.5
C-N   NC(=O)C1CCN([C]=O)C(=O)C1 + [NH2] (amino radical)    433.7
C-N   [NH2] (amino radical) + NC(=O)N1CCC([C]=O)CC1=O      417.3
C-N   NC(=O)C1CC[N]C(=O)C1 + N[C]=O                        415.8
C-H   NC(=O)C1[CH]CN(C(N)=O)C(=O)C1 + [H] (hydrogen atom)  413.1
C-H   NC(=O)C1C[CH]N(C(N)=O)C(=O)C1 + [H] (hydrogen atom)  392.2
C-H   NC(=O)C1[CH]C(=O)N(C(N)=O)CC1 + [H] (hydrogen atom)  391.3
C-H   NC(=O)[C]1CCN(C(N)=O)C(=O)C1 + [H] (hydrogen atom)   379.3
C-C   N[C]=O + NC(=O)N1CC[CH]CC1=O                         351.8

### NC(=O)C1CCN(C2CC2)C(=O)C1

bond  radicals formed                                     enthalpy of homolysis (kJ/mol)
N-H   [NH]C(=O)C1CCN(C2CC2)C(=O)C1 + [H] (hydrogen atom)  472.0
C-H   NC(=O)C1CCN(C2[CH]C2)C(=O)C1 + [H] (hydrogen atom)  458.0
C-H   NC(=O)C1CCN([C]2CC2)C(=O)C1 + [H] (hydrogen atom)   428.4
C-N   NC(=O)C1CC[N]C(=O)C1 + [CH]1CC1                     422.1
C-H   NC(=O)C1[CH]CN(C2CC2)C(=O)C1 + [H] (hydrogen atom)  421.1
C-N   [NH2] (amino radical) + O=[C]C1CCN(C2CC2)C(=O)C1    417.9
C-H   NC(=O)C1[CH]C(=O)N(C2CC2)CC1 + [H] (hydrogen atom)  392.8
C-H   NC(=O)[C]1CCN(C2CC2)C(=O)C1 + [H] (hydrogen atom)   386.5
C-H   NC(=O)C1C[CH]N(C2CC2)C(=O)C1 + [H] (hydrogen atom)  384.5
C-C   N[C]=O + O=C1C[CH]CCN1C1CC1                         362.0

### NC(=O)C1CCN(Cc2ccccc2)C(=O)C1

bond  radicals formed                                         enthalpy of homolysis (kJ/mol)
C-H   NC(=O)C1CCN(Cc2[c]cccc2)C(=O)C1 + [H] (hydrogen atom)   474.9
C-H   NC(=O)C1CCN(Cc2cc[c]cc2)C(=O)C1 + [H] (hydrogen atom)   472.1
C-H   NC(=O)C1CCN(Cc2c[c]ccc2)C(=O)C1 + [H] (hydrogen atom)   470.7
N-H   [NH]C(=O)C1CCN(Cc2ccccc2)C(=O)C1 + [H] (hydrogen atom)  470.6
C-N   [NH2] (amino radical) + O=[C]C1CCN(Cc2ccccc2)C(=O)C1    415.6
C-H   NC(=O)C1[CH]CN(Cc2ccccc2)C(=O)C1 + [H] (hydrogen atom)  415.3
C-C   [CH2]N1CCC(C(N)=O)CC1=O + [c]1ccccc1 (phenyl radical)   405.2
C-H   NC(=O)C1[CH]C(=O)N(Cc2ccccc2)CC1 + [H] (hydrogen atom)  390.3
C-H   NC(=O)[C]1CCN(Cc2ccccc2)C(=O)C1 + [H] (hydrogen atom)   384.6
C-H   NC(=O)C1C[CH]N(Cc2ccccc2)C(=O)C1 + [H] (hydrogen atom)  381.1
C-H   NC(=O)C1CCN([CH]c2ccccc2)C(=O)C1 + [H] (hydrogen atom)  368.9
C-C   N[C]=O + O=C1C[CH]CCN1Cc1ccccc1                         360.2
C-N   NC(=O)C1CC[N]C(=O)C1 + [CH2]c1ccccc1 (benzyl radical)   340.0

### NC(=O)C1CCN(F)C(=O)C1

bond  radicals formed                                 enthalpy of homolysis (kJ/mol)
N-H   [NH]C(=O)C1CCN(F)C(=O)C1 + [H] (hydrogen atom)  473.0
C-H   NC(=O)C1[CH]CN(F)C(=O)C1 + [H] (hydrogen atom)  424.3
C-N   [NH2] (amino radical) + O=[C]C1CCN(F)C(=O)C1    419.4
C-H   NC(=O)C1[CH]C(=O)N(F)CC1 + [H] (hydrogen atom)  397.6
C-H   NC(=O)C1C[CH]N(F)C(=O)C1 + [H] (hydrogen atom)  397.1
C-H   NC(=O)[C]1CCN(F)C(=O)C1 + [H] (hydrogen atom)   390.8
C-C   N[C]=O + O=C1C[CH]CCN1F                         360.6
F-N   NC(=O)C1CC[N]C(=O)C1 + [F] (fluorine atom)      298.5

### NC(=O)C1CCN(S)C(=O)C1

bond  radicals formed                                 enthalpy of homolysis (kJ/mol)
N-H   [NH]C(=O)C1CCN(S)C(=O)C1 + [H] (hydrogen atom)  471.4
C-H   NC(=O)C1[CH]CN(S)C(=O)C1 + [H] (hydrogen atom)  422.2
C-N   [NH2] (amino radical) + O=[C]C1CCN(S)C(=O)C1    417.0
C-H   NC(=O)C1[CH]C(=O)N(S)CC1 + [H] (hydrogen atom)  389.4
C-H   NC(=O)[C]1CCN(S)C(=O)C1 + [H] (hydrogen atom)   386.3
C-H   NC(=O)C1C[CH]N(S)C(=O)C1 + [H] (hydrogen atom)  384.2
C-C   N[C]=O + O=C1C[CH]CCN1S                         359.7
S-H   NC(=O)C1CCN([S])C(=O)C1 + [H] (hydrogen atom)   318.0
N-S   NC(=O)C1CC[N]C(=O)C1 + [SH] (sulfanyl radical)  284.7